Geometry and vibrations (computed, gas phase, Å, at the energy minimum):

C=C[C@@H](Br)O/C=C\CC#N, C7H8BrNO:

18
C=C[C@@H](Br)O/C=C\CC#N C7H8BrNO
H 0.2901 0.0554 2.2738
C -1.7231 -2.0472 -0.3094
N 0.8972 4.1112 -1.0440
H -1.1550 -1.4876 1.6920
C 1.3596 1.2964 0.9259
H -2.1561 -3.0087 -0.0717
C 1.6807 1.6710 -0.4919
H 1.1996 0.9812 -1.1822
Br 0.6959 -2.9059 0.8902
C -2.0631 -1.3856 -1.4126
C 1.2419 3.0332 -0.8088
O -0.2057 -0.3349 0.2891
C -0.7432 -1.5420 0.6847
H 2.7559 1.6182 -0.6648
H -2.7881 -1.8005 -2.0960
H -1.6294 -0.4265 -1.6506
C 0.4987 0.3381 1.2501
H 1.8443 1.8343 1.7264

Harmonic vibrations (cm^-1): 16, 22, 67, 98, 109, 183, 234, 254, 294, 355, 370, 446, 523, 564, 592, 675, 737, 761, 921, 936, 946, 961, 984, 1001, 1014, 1066, 1140, 1163, 1240, 1246, 1286, 1322, 1329, 1389, 1437, 1454, 1476, 1690, 1734, 2298, 3066, 3079, 3124, 3168, 3182, 3198, 3217, 3265
Zero-point energy: 3.697 eV
Entropy at 298.15 K (vibrations below 60 cm^-1 counted as 60): 448.5 J/(mol K)
Rotational constants (GHz): 1.634, 0.427, 0.363

CC(C)(C)C#CCN(CO)c1nnno1, C9H14N4O2:

29
CC(C)(C)C#CCN(CO)c1nnno1 C9H14N4O2
H 2.9120 -1.8890 1.8454
H 1.9539 -3.1671 -0.1268
H -1.5096 1.1818 0.4764
H 1.0235 -4.1776 0.9881
N -1.9096 3.1372 -2.7442
C 0.7440 0.1977 -0.0875
H 0.2041 -3.3140 -0.3215
C -1.7148 1.8908 -0.3193
O 0.1044 2.4866 -3.3663
N -1.6299 3.6320 -3.9838
H 1.9761 -2.9059 2.9501
H -0.6909 -1.3673 2.7608
C -0.8315 2.4423 -2.4390
C 0.7771 -0.8198 0.5606
H -2.6623 1.6551 -0.7994
C 0.6944 1.4425 -0.8495
H 1.0500 2.2714 -0.2317
H -2.1241 3.7619 -0.4038
C 1.9556 -1.9920 2.3559
C -0.5262 -2.2086 2.0888
H 1.8306 -1.1440 3.0274
N -0.5080 3.3168 -4.4093
O -1.7322 3.1715 0.2480
C 0.8057 -2.0615 1.3471
N -0.6672 1.7231 -1.3168
C 1.0097 -3.2539 0.4087
H -1.3563 -2.2567 1.3850
H 1.3404 1.3731 -1.7210
H -0.5189 -3.1263 2.6775

Harmonic vibrations (cm^-1): 5, 20, 42, 84, 94, 102, 125, 160, 179, 224, 269, 282, 283, 288, 311, 337, 358, 362, 431, 440, 506, 543, 553, 578, 650, 653, 670, 730, 780, 856, 937, 952, 953, 970, 982, 1011, 1020, 1057, 1058, 1068, 1089, 1097, 1155, 1187, 1248, 1249, 1294, 1307, 1332, 1399, 1400, 1402, 1416, 1430, 1436, 1440, 1463, 1484, 1493, 1493, 1497, 1507, 1507, 1509, 1526, 1639, 2311, 3034, 3034, 3035, 3039, 3087, 3114, 3115, 3120, 3120, 3124, 3125, 3126, 3160, 3792
Zero-point energy: 6.401 eV
Entropy at 298.15 K (vibrations below 60 cm^-1 counted as 60): 530.9 J/(mol K)
Rotational constants (GHz): 1.355, 0.241, 0.222

Cc1nc(/N=C/c2ccc([N+](=O)[O-])nn2)cc(C(N)=O)n1, C11H9N7O3:

30
Cc1nc(/N=C/c2ccc([N+](=O)[O-])nn2)cc(C(N)=O)n1 C11H9N7O3
H -0.2092 -0.7148 1.6139
N -0.1414 -2.5327 -2.6962
N -0.7429 -1.5686 -0.6133
C 1.3071 -1.3939 -4.2947
C 0.6652 -0.3629 -2.1152
N -0.1323 1.8451 4.4875
C -0.0248 3.1158 4.1765
C -0.0216 -0.4892 -0.9139
N 0.0354 0.5818 -0.0012
C 0.5753 -1.4406 -2.9760
O -0.1414 5.2321 5.0584
C -1.6197 -3.7438 -1.2094
N -0.0089 4.0455 5.3335
C -0.0598 1.3752 2.2374
H -1.1883 -4.6344 -1.6569
H -1.7172 -3.8661 -0.1353
H 0.1291 2.9933 0.8341
H 1.6003 -2.5481 -5.9399
N 1.1446 -2.4969 -5.0488
H 0.5705 -3.2455 -4.7052
C -0.7787 -2.5480 -1.5212
C 0.0677 3.6462 2.8930
C 0.0563 2.7231 1.8766
N -0.1566 0.9542 3.5007
O 1.9742 -0.4254 -4.6062
H 0.1435 4.7101 2.7392
H -2.6165 -3.6041 -1.6287
O 0.1362 3.5803 6.4426
H 1.2403 0.5132 -2.3679
C -0.0864 0.2989 1.2365

Harmonic vibrations (cm^-1): 14, 20, 28, 32, 43, 58, 79, 137, 154, 158, 169, 197, 218, 252, 280, 313, 325, 363, 374, 406, 426, 468, 497, 512, 538, 584, 589, 610, 633, 642, 655, 667, 719, 745, 775, 801, 811, 854, 882, 885, 922, 929, 994, 1009, 1014, 1024, 1053, 1062, 1069, 1098, 1103, 1133, 1176, 1186, 1223, 1252, 1301, 1356, 1376, 1385, 1392, 1420, 1442, 1445, 1459, 1489, 1497, 1592, 1594, 1602, 1613, 1636, 1640, 1680, 1773, 3055, 3121, 3131, 3169, 3222, 3243, 3245, 3596, 3744
Zero-point energy: 5.727 eV
Entropy at 298.15 K (vibrations below 60 cm^-1 counted as 60): 591.9 J/(mol K)
Rotational constants (GHz): 0.929, 0.099, 0.091

CC(=O)CCN(C=O)Cc1ccc(Cl)cc1, C12H14ClNO2:

30
CC(=O)CCN(C=O)Cc1ccc(Cl)cc1 C12H14ClNO2
Cl -2.3536 0.4493 -4.1334
H -0.0949 -1.3282 3.3117
C 1.6372 -0.1757 1.8598
H -3.0674 -0.6678 -1.6236
C -0.7381 1.6848 -2.3597
H -1.0089 1.8596 2.0414
O -1.7419 -0.1643 3.0501
C 1.0951 -1.7833 -0.0144
C -0.7561 1.2135 0.0184
C -0.2499 1.9094 -1.0758
H 2.9787 -0.8882 0.3434
C -0.2181 1.4561 1.4095
H -2.1890 -0.2494 0.6595
N 0.2706 0.2565 2.0679
C 1.9278 -0.5943 0.4259
H 0.5974 2.1804 1.3691
H 2.3174 0.6294 2.1478
H 1.8917 -1.9484 -1.9932
H 0.3384 -1.1325 -1.8898
C -0.5754 -0.4528 2.8579
H 0.4112 -2.9027 -1.7000
C 0.9216 -1.9669 -1.4951
O 0.6127 -2.5404 0.7997
C -1.7795 0.2854 -0.1867
C -2.2771 0.0504 -1.4620
H 1.7841 0.2307 -0.2722
C -1.7483 0.7512 -2.5395
H 1.8161 -1.0198 2.5232
H 0.5407 2.6355 -0.9311
H -0.3426 2.2224 -3.2088

Harmonic vibrations (cm^-1): 33, 42, 47, 74, 88, 90, 143, 150, 191, 211, 230, 301, 315, 325, 342, 387, 402, 414, 439, 472, 476, 536, 613, 640, 647, 675, 731, 766, 807, 838, 847, 859, 904, 955, 965, 977, 996, 1004, 1025, 1035, 1038, 1090, 1119, 1124, 1195, 1200, 1203, 1216, 1230, 1276, 1305, 1325, 1345, 1382, 1384, 1403, 1411, 1430, 1439, 1460, 1469, 1470, 1477, 1483, 1492, 1530, 1620, 1645, 1736, 1773, 3027, 3032, 3037, 3042, 3046, 3094, 3106, 3107, 3116, 3162, 3168, 3196, 3210, 3212
Zero-point energy: 6.560 eV
Entropy at 298.15 K (vibrations below 60 cm^-1 counted as 60): 530.9 J/(mol K)
Rotational constants (GHz): 0.763, 0.309, 0.274

FCC1CC1, C4H7F:

12
FCC1CC1 C4H7F
H 0.1307 -1.6152 -0.2032
C 1.1823 0.3272 -0.3148
C -0.0108 -0.5508 -0.0813
H 2.1053 -0.1470 -0.6077
H 1.0032 1.2935 -0.7619
H 1.2653 -0.5324 1.7369
H 0.1772 0.9158 1.5752
C 0.6850 0.0992 1.0833
H -2.1514 -0.5769 0.0689
F -1.5877 -0.1985 -1.8151
C -1.3589 -0.0399 -0.4517
H -1.4401 1.0249 -0.2286

Harmonic vibrations (cm^-1): 116, 237, 350, 479, 779, 819, 853, 928, 952, 1037, 1049, 1062, 1081, 1137, 1202, 1214, 1227, 1298, 1383, 1451, 1477, 1516, 1524, 3049, 3103, 3148, 3154, 3180, 3236, 3249
Zero-point energy: 2.808 eV
Entropy at 298.15 K (vibrations below 60 cm^-1 counted as 60): 303.4 J/(mol K)
Rotational constants (GHz): 12.882, 3.201, 2.883